**Computed enthalpies of isomers of C7H9F3O3S (gas phase, 298.15 K, ±0.2 kcal/mol)**

isomer: enthalpy above the lowest of these (kcal/mol)
- FC(F)(F)O[C@@H]1CC[C@H]2OCO[C@@H]2S1: 6.5
- FC(F)(F)O[C@@H]1CC[C@@H]2OCO[C@H]2S1: 4.2
- FC(F)(F)O[C@@H]1CC[C@@H]2OCO[C@@H]2S1: 0.8
- FC(F)(F)O[C@@H]1CC[C@H]2OCO[C@H]2S1: 0.0